# Bond dissociation enthalpies (calculated, gas phase, 298.15 K, machine-learned potential, ±1.9 kJ/mol)

## CC=CC(=O)CC(C)=O

bond  radicals formed                             bond dissociation enthalpy (kJ/mol)
C-C   methyl radical, [CH3] + [CH]=CC(=O)CC(C)=O  430
C-C   [CH]=CC + CC(=O)C[C]=O                      412
C-C   CC=C[C]=O + [CH2]C(C)=O                     324
C-C   [CH2]C(=O)C=CC + acetyl radical, C[C]=O     324
C-C   CC=CC(=O)C[C]=O + methyl radical, [CH3]     360
C-H   [CH2]C=CC(=O)CC(C)=O + hydrogen atom, [H]   357
C-H   C[C]=CC(=O)CC(C)=O + hydrogen atom, [H]     452
C-H   CC=[C]C(=O)CC(C)=O + hydrogen atom, [H]     469
C-H   CC=CC(=O)[CH]C(C)=O + hydrogen atom, [H]    385
C-H   [CH2]C(=O)CC(=O)C=CC + hydrogen atom, [H]   402

## CC=CC(=O)CC(N)=O

bond  radicals formed                             bond dissociation enthalpy (kJ/mol)
C-C   methyl radical, [CH3] + [CH]=CC(=O)CC(N)=O  430
C-C   [CH]=CC + NC(=O)C[C]=O                      413
C-C   CC=C[C]=O + [CH2]C(N)=O                     338
C-C   [CH2]C(=O)C=CC + N[C]=O                     345
C-N   CC=CC(=O)C[C]=O + amino radical, [NH2]      424
C-H   [CH2]C=CC(=O)CC(N)=O + hydrogen atom, [H]   358
C-H   C[C]=CC(=O)CC(N)=O + hydrogen atom, [H]     449
C-H   CC=[C]C(=O)CC(N)=O + hydrogen atom, [H]     459
C-H   CC=CC(=O)[CH]C(N)=O + hydrogen atom, [H]    380
N-H   CC=CC(=O)CC([NH])=O + hydrogen atom, [H]    478

## CC=CC(=O)CC1CC1

bond  radicals formed                            bond dissociation enthalpy (kJ/mol)
C-C   methyl radical, [CH3] + [CH]=CC(=O)CC1CC1  426
C-C   [CH]=CC + O=[C]CC1CC1                      404
C-C   CC=C[C]=O + [CH2]C1CC1                     333
C-C   [CH2]C(=O)C=CC + [CH]1CC1                  385
C-H   [CH2]C=CC(=O)CC1CC1 + hydrogen atom, [H]   355
C-H   C[C]=CC(=O)CC1CC1 + hydrogen atom, [H]     449
C-H   CC=[C]C(=O)CC1CC1 + hydrogen atom, [H]     460
C-H   CC=CC(=O)[CH]C1CC1 + hydrogen atom, [H]    365
C-H   CC=CC(=O)C[C]1CC1 + hydrogen atom, [H]     444
C-H   CC=CC(=O)CC1[CH]C1 + hydrogen atom, [H]    455

## CC=CC(=O)CC=O

bond  radicals formed                          bond dissociation enthalpy (kJ/mol)
C-C   methyl radical, [CH3] + [CH]=CC(=O)CC=O  431
C-C   [CH]=CC + O=[C]CC=O                      411
C-C   CC=C[C]=O + [CH2]C=O                     314
C-C   [CH2]C(=O)C=CC + formyl radical, [CH]=O  320
C-H   [CH2]C=CC(=O)CC=O + hydrogen atom, [H]   357
C-H   C[C]=CC(=O)CC=O + hydrogen atom, [H]     451
C-H   CC=[C]C(=O)CC=O + hydrogen atom, [H]     461
C-H   CC=CC(=O)[CH]C=O + hydrogen atom, [H]    376
C-H   CC=CC(=O)C[C]=O + hydrogen atom, [H]     376

## CC=CC(=O)CCN

bond  radicals formed                         bond dissociation enthalpy (kJ/mol)
C-C   methyl radical, [CH3] + [CH]=CC(=O)CCN  427
C-C   [CH]=CC + NCC[C]=O                      408
C-C   CC=C[C]=O + [CH2]CN                     355
C-C   [CH2]C(=O)C=CC + [CH2]N                 326
C-N   [CH2]CC(=O)C=CC + amino radical, [NH2]  363
C-H   [CH2]C=CC(=O)CCN + hydrogen atom, [H]   357
C-H   C[C]=CC(=O)CCN + hydrogen atom, [H]     449
C-H   CC=[C]C(=O)CCN + hydrogen atom, [H]     460
C-H   CC=CC(=O)[CH]CN + hydrogen atom, [H]    393
C-H   CC=CC(=O)C[CH]N + hydrogen atom, [H]    385
N-H   CC=CC(=O)CC[NH] + hydrogen atom, [H]    424

## CC=CC(=O)CF

bond  radicals formed                        bond dissociation enthalpy (kJ/mol)
C-C   methyl radical, [CH3] + [CH]=CC(=O)CF  434
C-C   [CH]=CC + O=[C]CF                      411
C-C   CC=C[C]=O + [CH2]F                     344
C-F   [CH2]C(=O)C=CC + fluorine atom, [F]    435
C-H   [CH2]C=CC(=O)CF + hydrogen atom, [H]   352
C-H   C[C]=CC(=O)CF + hydrogen atom, [H]     452
C-H   CC=[C]C(=O)CF + hydrogen atom, [H]     458
C-H   CC=CC(=O)[CH]F + hydrogen atom, [H]    379

## CC=CC(=O)COC

bond  radicals formed                         bond dissociation enthalpy (kJ/mol)
C-C   methyl radical, [CH3] + [CH]=CC(=O)COC  429
C-C   [CH]=CC + COC[C]=O                      404
C-C   CC=C[C]=O + [CH2]OC                     325
C-O   [CH2]C(=O)C=CC + methoxy radical, C[O]  324
C-O   CC=CC(=O)C[O] + methyl radical, [CH3]   346
C-H   [CH2]C=CC(=O)COC + hydrogen atom, [H]   351
C-H   C[C]=CC(=O)COC + hydrogen atom, [H]     451
C-H   CC=[C]C(=O)COC + hydrogen atom, [H]     458
C-H   CC=CC(=O)[CH]OC + hydrogen atom, [H]    350
C-H   [CH2]OCC(=O)C=CC + hydrogen atom, [H]   403

## CC=CC(=O)CS

bond  radicals formed                          bond dissociation enthalpy (kJ/mol)
C-C   methyl radical, [CH3] + [CH]=CC(=O)CS    429
C-C   [CH]=CC + O=[C]CS                        407
C-C   CC=C[C]=O + [CH2]S                       318
C-S   [CH2]C(=O)C=CC + sulfanyl radical, [SH]  285
C-H   [CH2]C=CC(=O)CS + hydrogen atom, [H]     355
C-H   C[C]=CC(=O)CS + hydrogen atom, [H]       450
C-H   CC=[C]C(=O)CS + hydrogen atom, [H]       459
C-H   CC=CC(=O)[CH]S + hydrogen atom, [H]      343
S-H   CC=CC(=O)C[S] + hydrogen atom, [H]       366